## Computed enthalpies of isomers (isolated molecules, 298.15 K, machine-learned potential, ±0.3 kcal/mol)

### C16H24N4OS

isomer                                             enthalpy above the lowest of these (kcal/mol)
CCc1cncc(N(C)[C@@]23NCC[C@@H]2CSC[C@H]3/C=N/O)c1   3.3
CCc1cncc(N(C)[C@@]23NCC[C@H]2CSC[C@@H]3/C=N\O)c1   2.5
CCc1cncc(N(C)[C@@]23NCC[C@@H]2CSC[C@@H]3/C=N/O)c1  1.4
CCc1cncc(N(C)[C@@]23NCC[C@@H]2CSC[C@@H]3/C=N\O)c1  0.0

### C6H11NO4

isomer                        enthalpy above the lowest of these (kcal/mol)
COO[C@@H]1C[C@H](C(N)=O)CO1   1.6
COO[C@@H]1C[C@@H](C(N)=O)CO1  0.0